Vibrations (calculated, gas phase, harmonic):

CC(=O)O/C=C/[C@@H]1C[C@@H]1[Si](C)(C)C, C10H18O2Si

Vibrational wavenumbers, cm⁻¹: 22, 31, 44, 67, 83, 102, 128, 143, 148, 161, 170, 175, 199, 216, 220, 242, 290, 318, 340, 458, 490, 505, 583, 599, 658, 662, 676, 698, 702, 768, 772, 828, 839, 859, 862, 865, 878, 916, 943, 958, 970, 1012, 1053, 1070, 1071, 1124, 1133, 1196, 1236, 1268, 1272, 1288, 1288, 1296, 1320, 1323, 1410, 1422, 1458, 1460, 1461, 1470, 1472, 1478, 1480, 1487, 1498, 1727, 1813, 3025, 3026, 3028, 3067, 3106, 3107, 3109, 3110, 3113, 3116, 3119, 3133, 3142, 3159, 3178, 3184, 3224, 3230
Zero-point energy: 162.0 kcal/mol
Entropy at 298.15 K (vibrations below 60 cm^-1 counted as 60): 561.6 J/(mol K)
Rotational constants (GHz): 1.343, 0.279, 0.261

CC(=O)O/C=C/[C@@H]1C[C@H]1[Si](C)(C)C, C10H18O2Si

Vibrational wavenumbers, cm⁻¹: 16, 28, 37, 64, 73, 92, 120, 140, 151, 163, 168, 173, 192, 200, 230, 233, 303, 331, 365, 399, 458, 558, 599, 615, 654, 674, 688, 700, 704, 760, 767, 812, 841, 860, 862, 872, 898, 918, 953, 965, 994, 1012, 1062, 1071, 1095, 1120, 1127, 1166, 1228, 1268, 1272, 1288, 1288, 1295, 1308, 1323, 1411, 1423, 1458, 1460, 1461, 1470, 1472, 1478, 1480, 1487, 1498, 1725, 1814, 3025, 3026, 3028, 3067, 3107, 3108, 3109, 3110, 3111, 3112, 3128, 3133, 3134, 3142, 3161, 3184, 3224, 3237
Zero-point energy: 162.0 kcal/mol
Entropy at 298.15 K (vibrations below 60 cm^-1 counted as 60): 565.0 J/(mol K)
Rotational constants (GHz): 1.390, 0.266, 0.246

CSC1=NNCC1, C4H8N2S

Vibrational wavenumbers, cm⁻¹: 89, 157, 185, 192, 306, 342, 474, 506, 651, 741, 792, 856, 917, 965, 984, 995, 1041, 1048, 1082, 1147, 1194, 1258, 1329, 1351, 1361, 1430, 1465, 1482, 1483, 1516, 1616, 3007, 3049, 3061, 3123, 3129, 3160, 3163, 3556
Zero-point energy: 77.5 kcal/mol
Entropy at 298.15 K (vibrations below 60 cm^-1 counted as 60): 354.5 J/(mol K)
Rotational constants (GHz): 5.302, 1.495, 1.204

Brc1ccc(C2CC2)cn1, C8H8BrN

Vibrational wavenumbers, cm⁻¹: 52, 94, 143, 218, 246, 294, 394, 420, 425, 543, 602, 637, 747, 776, 808, 832, 843, 913, 925, 956, 985, 1038, 1054, 1068, 1078, 1115, 1133, 1159, 1206, 1206, 1248, 1277, 1314, 1378, 1436, 1478, 1498, 1519, 1603, 1634, 3145, 3148, 3169, 3174, 3180, 3223, 3232, 3245
Zero-point energy: 88.4 kcal/mol
Entropy at 298.15 K (vibrations below 60 cm^-1 counted as 60): 396.9 J/(mol K)
Rotational constants (GHz): 4.219, 0.372, 0.351